## Enthalpies of homolysis (computed, isolated molecules, 298.15 K, ±0.02 eV)

### Cc1cc(S)ccc1C(C)C

| bond | radicals formed | enthalpy of homolysis (eV) |
| --- | --- | --- |
| C-C | C[CH]c1ccc(S)cc1C + [CH3] (methyl radical) | 3.235 |
| S-H | Cc1cc([S])ccc1C(C)C + [H] (hydrogen atom) | 3.440 |
| C-S | Cc1c[c]ccc1C(C)C + [SH] (sulfanyl radical) | 3.813 |
| C-H | [CH2]c1cc(S)ccc1C(C)C + [H] (hydrogen atom) | 3.890 |
| C-H | C[C](C)c1ccc(S)cc1C + [H] (hydrogen atom) | 3.901 |
| C-C | Cc1[c]ccc(S)c1 + C[CH]C (isopropyl radical) | 4.339 |
| C-H | [CH2]C(C)c1ccc(S)cc1C + [H] (hydrogen atom) | 4.387 |
| C-C | [CH3] (methyl radical) + CC(C)c1[c]cc(S)cc1 | 4.398 |
| C-H | Cc1cc(S)c[c]c1C(C)C + [H] (hydrogen atom) | 4.835 |
| C-H | Cc1[c]c(S)ccc1C(C)C + [H] (hydrogen atom) | 4.873 |
| C-H | Cc1cc(S)[c]cc1C(C)C + [H] (hydrogen atom) | 4.893 |

### Cc1ccc(C(=O)O)c(-c2ccccc2)c1

| bond | radicals formed | enthalpy of homolysis (eV) |
| --- | --- | --- |
| C-H | [CH2]c1ccc(C(=O)O)c(-c2ccccc2)c1 + [H] (hydrogen atom) | 3.880 |
| C-C | Cc1cc[c]c(-c2ccccc2)c1 + O=[C]O | 4.460 |
| C-C | [CH3] (methyl radical) + O=C(O)c1cc[c]cc1-c1ccccc1 | 4.498 |
| C-O | Cc1ccc([C]=O)c(-c2ccccc2)c1 + [OH] (hydroxyl radical) | 4.602 |
| O-H | Cc1ccc(C([O])=O)c(-c2ccccc2)c1 + [H] (hydrogen atom) | 4.648 |
| C-H | Cc1ccc(C(=O)O)c(-c2c[c]ccc2)c1 + [H] (hydrogen atom) | 4.884 |
| C-H | Cc1ccc(C(=O)O)c(-c2cc[c]cc2)c1 + [H] (hydrogen atom) | 4.896 |
| C-H | Cc1ccc(C(=O)O)c(-c2[c]cccc2)c1 + [H] (hydrogen atom) | 4.899 |
| C-H | Cc1[c]c(-c2ccccc2)c(C(=O)O)cc1 + [H] (hydrogen atom) | 4.901 |
| C-H | Cc1[c]cc(C(=O)O)c(-c2ccccc2)c1 + [H] (hydrogen atom) | 4.904 |
| C-H | Cc1c[c]c(C(=O)O)c(-c2ccccc2)c1 + [H] (hydrogen atom) | 4.951 |
| C-C | Cc1c[c]c(C(=O)O)cc1 + [c]1ccccc1 (phenyl radical) | 4.957 |

### Cc1ccc(C(F)(F)F)c(Br)c1

| bond | radicals formed | enthalpy of homolysis (eV) |
| --- | --- | --- |
| C-Br | Cc1c[c]c(C(F)(F)F)cc1 + [Br] (bromine atom) | 3.466 |
| C-H | [CH2]c1ccc(C(F)(F)F)c(Br)c1 + [H] (hydrogen atom) | 3.910 |
| C-C | [CH3] (methyl radical) + FC(F)(F)c1cc[c]cc1Br | 4.526 |
| C-C | Cc1cc[c]c(Br)c1 + F[C](F)F | 4.725 |
| C-H | Cc1c[c]c(C(F)(F)F)c(Br)c1 + [H] (hydrogen atom) | 4.930 |
| C-H | Cc1[c]cc(C(F)(F)F)c(Br)c1 + [H] (hydrogen atom) | 4.931 |
| C-H | Cc1[c]c(Br)c(C(F)(F)F)cc1 + [H] (hydrogen atom) | 4.945 |
| C-F | Cc1ccc([C](F)F)c(Br)c1 + [F] (fluorine atom) | 5.212 |

### Cc1ccc(Cl)cc1C(=O)O

| bond | radicals formed | enthalpy of homolysis (eV) |
| --- | --- | --- |
| C-H | [CH2]c1ccc(Cl)cc1C(=O)O + [H] (hydrogen atom) | 3.893 |
| C-Cl | Cc1cc[c]cc1C(=O)O + [Cl] (chlorine atom) | 4.203 |
| C-C | [CH3] (methyl radical) + O=C(O)c1[c]ccc(Cl)c1 | 4.499 |
| C-C | Cc1[c]cc(Cl)cc1 + O=[C]O | 4.542 |
| C-O | Cc1ccc(Cl)cc1[C]=O + [OH] (hydroxyl radical) | 4.695 |
| O-H | Cc1ccc(Cl)cc1C([O])=O + [H] (hydrogen atom) | 4.723 |
| C-H | Cc1[c]cc(Cl)cc1C(=O)O + [H] (hydrogen atom) | 4.902 |
| C-H | Cc1c[c]c(Cl)cc1C(=O)O + [H] (hydrogen atom) | 4.962 |
| C-H | Cc1ccc(Cl)[c]c1C(=O)O + [H] (hydrogen atom) | 4.986 |

### Cc1ccc(Cl)cc1F

| bond | radicals formed | enthalpy of homolysis (eV) |
| --- | --- | --- |
| C-H | [CH2]c1ccc(Cl)cc1F + [H] (hydrogen atom) | 3.901 |
| C-Cl | Cc1cc[c]cc1F + [Cl] (chlorine atom) | 4.196 |
| C-C | [CH3] (methyl radical) + Fc1[c]ccc(Cl)c1 | 4.639 |
| C-H | Cc1[c]cc(Cl)cc1F + [H] (hydrogen atom) | 4.905 |
| C-H | Cc1c[c]c(Cl)cc1F + [H] (hydrogen atom) | 4.995 |
| C-H | Cc1ccc(Cl)[c]c1F + [H] (hydrogen atom) | 5.071 |
| C-F | Cc1[c]cc(Cl)cc1 + [F] (fluorine atom) | 5.482 |

### Cc1ccc(N(C)C)c(C2CC2)c1

| bond | radicals formed | enthalpy of homolysis (eV) |
| --- | --- | --- |
| C-N | C[N]c1ccc(C)cc1C1CC1 + [CH3] (methyl radical) | 2.899 |
| C-H | [CH2]c1ccc(N(C)C)c(C2CC2)c1 + [H] (hydrogen atom) | 3.851 |
| C-H | [CH2]N(C)c1ccc(C)cc1C1CC1 + [H] (hydrogen atom) | 3.989 |
| C-N | Cc1cc[c]c(C2CC2)c1 + C[N]C | 3.997 |
| C-H | Cc1ccc(N(C)C)c([C]2CC2)c1 + [H] (hydrogen atom) | 4.190 |
| C-C | [CH3] (methyl radical) + CN(C)c1cc[c]cc1C1CC1 | 4.481 |
| C-H | Cc1ccc(N(C)C)c(C2[CH]C2)c1 + [H] (hydrogen atom) | 4.679 |
| C-C | Cc1c[c]c(N(C)C)cc1 + [CH]1CC1 | 4.752 |
| C-H | Cc1[c]c(C2CC2)c(N(C)C)cc1 + [H] (hydrogen atom) | 4.813 |
| C-H | Cc1c[c]c(N(C)C)c(C2CC2)c1 + [H] (hydrogen atom) | 4.842 |
| C-H | Cc1[c]cc(N(C)C)c(C2CC2)c1 + [H] (hydrogen atom) | 4.872 |